## Calculated isomers (isolated molecules, 298.15 K, from a machine-learned potential, ±0.3 kcal/mol)

### C13H20ClN5OS3

isomer: enthalpy above the lowest of these (kcal/mol)
CN[C@H]1C[C@@](C)(Cl)[C@](S[C@H]2CCN2)(C(=O)Nc2nncs2)CS1: 2.9
CN[C@H]1C[C@](C)(Cl)[C@](S[C@@H]2CCN2)(C(=O)Nc2nncs2)CS1: 2.7
CN[C@H]1C[C@](C)(Cl)[C@](S[C@H]2CCN2)(C(=O)Nc2nncs2)CS1: 1.6
CN[C@H]1C[C@](C)(Cl)[C@@](S[C@H]2CCN2)(C(=O)Nc2nncs2)CS1: 0.0

### C6H8O4

C[C@H]1C[C@@H](C(=O)O)OC1=O: 0.5
C[C@H]1C[C@H](C(=O)O)OC1=O: 0.0

### C9H15NO2

CO/C(CC(C)=O)=N\CC1CC1: 4.2
CO/C(CC(C)=O)=N/CC1CC1: 0.0

### C16H17N7O

CN(C)c1c(/N=N\c2ncno2)cc(N)cc1Nc1ccccc1: 9.0
CN(C)c1c(/N=N/c2ncno2)cc(N)cc1Nc1ccccc1: 0.0

### C13H28N4O3S2Si

C[Si](C)(C)[C@H]1N[C@@H]2NC[C@H](O[C@H]3C[C@@H](S(N)(=O)=O)CN3)[C@@H]2CS1: 1.0
C[Si](C)(C)[C@H]1N[C@H]2NC[C@@H](O[C@H]3C[C@@H](S(N)(=O)=O)CN3)[C@H]2CS1: 0.9
C[Si](C)(C)[C@H]1N[C@@H]2NC[C@H](O[C@H]3C[C@H](S(N)(=O)=O)CN3)[C@H]2CS1: 0.6
C[Si](C)(C)[C@H]1N[C@H]2NC[C@@H](O[C@@H]3C[C@@H](S(N)(=O)=O)CN3)[C@H]2CS1: 0.0

### C6H8Cl2

Cl[C@H]1C=CCC[C@H]1Cl: 1.7
Cl[C@H]1C=CCC[C@@H]1Cl: 0.0